## Bonds broken and formed (computed, isolated molecules, 298.15 K, bond dissociation enthalpies in kJ/mol, machine-learned potential, ±2 kJ/mol)

CC(=O)OCC(=O)N(C)CS + F (hydrogen fluoride) → CC(=O)F + CN(CS)C(=O)CO: ΔH 21.7 kJ/mol
  broken: C-O in CC(=O)OCC(=O)N(C)CS 420.9, F-H in F (hydrogen fluoride) 570.3
  formed: C-F in CC(=O)F 509.2, O-H in CN(CS)C(=O)CO 460.3

CC(=O)OCC(=O)N(C)C[N+](=O)[O-] + Br (hydrogen bromide) → O=[N+]([O-])CBr + CNC(=O)COC(C)=O: ΔH 27.7 kJ/mol
  broken: C-N in CC(=O)OCC(=O)N(C)C[N+](=O)[O-] 378.5, Br-H in Br (hydrogen bromide) 364.7
  formed: C-Br in O=[N+]([O-])CBr 265.3, N-H in CNC(=O)COC(C)=O 450.2